Reaction enthalpies from bond strengths (calculated, gas phase, 298.15 K, bond dissociation enthalpies in kJ/mol, ±1.9 kJ/mol)

ClN1CCOCC1 + O -> ON1CCOCC1 + Cl
Broken: N-Cl in ClN1CCOCC1 244.7, O-H in O 496.4
Formed: N-O in ON1CCOCC1 263.2, Cl-H in Cl 431.1
ΔH = 741.1 - 694.3 = 46.8 kJ/mol